**Bond dissociation enthalpies (computed, gas phase, 298.15 K, from a machine-learned potential, ±2 kJ/mol)**

Cc1cccnc1[N+](=O)[O-]

| bond | radicals formed | bond dissociation enthalpy (kJ/mol) |
| --- | --- | --- |
| C-H | Cc1c[c]cnc1[N+](=O)[O-] + [H] (hydrogen atom) | 477.2 |
| C-H | Cc1[c]ccnc1[N+](=O)[O-] + [H] (hydrogen atom) | 472.5 |
| C-H | Cc1cc[c]nc1[N+](=O)[O-] + [H] (hydrogen atom) | 457.6 |
| C-C | [CH3] (methyl radical) + O=[N+]([O-])c1[c]cccn1 | 440.2 |
| C-H | [CH2]c1cccnc1[N+](=O)[O-] + [H] (hydrogen atom) | 382.5 |
| C-N | Cc1[c]nccc1 + O=[N+][O-] | 272.0 |

Cc1ncccc1Br

| bond | radicals formed | bond dissociation enthalpy (kJ/mol) |
| --- | --- | --- |
| C-H | Cc1nc[c]cc1Br + [H] (hydrogen atom) | 474.4 |
| C-H | Cc1ncc[c]c1Br + [H] (hydrogen atom) | 473.8 |
| C-H | Cc1n[c]ccc1Br + [H] (hydrogen atom) | 450.8 |
| C-C | [CH3] (methyl radical) + Brc1[c]nccc1 | 425.3 |
| C-H | [CH2]c1ncccc1Br + [H] (hydrogen atom) | 382.4 |
| C-Br | Cc1[c]cccn1 + [Br] (bromine atom) | 342.7 |